# Electron affinities of radicals (computed, gas phase, 298.15 K, ±2 kJ/mol)

| radical | anion | electron affinity (kJ/mol) |
| --- | --- | --- |
| CC(C)(C)[CH]S(=O)(=O)NCC=O | CC(C)(C)[CH-]S(=O)(=O)NCC=O | 213 |
| CC(C)(C)[CH]S(=O)(=O)NCC(F)(F)F | CC(C)(C)[CH-]S(=O)(=O)NCC(F)(F)F | 222 |
| CC(C)(C)CS(=O)(=O)N[CH]C=O | CC(C)(C)CS(=O)(=O)N[CH-]C=O | 223 |
| CC(C)(C)CS(=O)(=O)[N]CC=O | CC(C)(C)CS(=O)(=O)[N-]CC=O | 327 |
| CC(C)(C)CS(=O)(=O)[N]CC(F)(F)F | CC(C)(C)CS(=O)(=O)[N-]CC(F)(F)F | 333 |